**Vibrations (calculated, isolated molecules, harmonic)**

**NC[C@H]1CN([N+](=O)[O-])CCO1, C5H11N3O3**

Harmonic vibrations (cm^-1): 73, 90, 124, 140, 194, 250, 262, 300, 342, 348, 391, 482, 510, 576, 608, 715, 793, 833, 852, 875, 918, 940, 997, 1019, 1083, 1087, 1109, 1144, 1148, 1174, 1211, 1235, 1260, 1286, 1308, 1331, 1340, 1352, 1379, 1397, 1418, 1429, 1458, 1493, 1502, 1506, 1513, 1617, 1656, 2990, 3008, 3015, 3022, 3027, 3081, 3126, 3151, 3152, 3514, 3600
Zero-point energy: 115.4 kcal/mol
Entropy at 298.15 K (vibrations below 60 cm^-1 counted as 60): 417.7 J/(mol K)
Rotational constants (GHz): 2.433, 0.659, 0.535

**CSc1cccnc1OS(C)(=O)=O, C7H9NO3S2**

Harmonic vibrations (cm^-1): 23, 63, 72, 92, 153, 176, 212, 242, 250, 287, 298, 326, 363, 445, 453, 484, 508, 535, 568, 634, 686, 742, 755, 785, 802, 818, 896, 938, 975, 988, 990, 994, 1004, 1074, 1107, 1162, 1212, 1249, 1264, 1313, 1359, 1364, 1433, 1448, 1463, 1472, 1479, 1481, 1494, 1605, 1624, 3045, 3069, 3135, 3150, 3177, 3192, 3194, 3209, 3222
Zero-point energy: 100.9 kcal/mol
Entropy at 298.15 K (vibrations below 60 cm^-1 counted as 60): 474.3 J/(mol K)
Rotational constants (GHz): 0.975, 0.522, 0.371

**C#Cc1cc2cccc(S(C)(=O)=O)c2[nH]1, C11H9NO2S**

Harmonic vibrations (cm^-1): 38, 92, 96, 100, 175, 208, 222, 242, 278, 295, 313, 355, 418, 425, 471, 488, 541, 558, 562, 575, 599, 613, 623, 681, 684, 697, 755, 774, 795, 826, 876, 931, 958, 976, 984, 989, 999, 1075, 1154, 1158, 1181, 1217, 1244, 1323, 1343, 1353, 1362, 1379, 1427, 1458, 1462, 1476, 1526, 1564, 1622, 1657, 2173, 3058, 3163, 3174, 3189, 3201, 3212, 3265, 3461, 3624
Zero-point energy: 111.1 kcal/mol
Entropy at 298.15 K (vibrations below 60 cm^-1 counted as 60): 471.8 J/(mol K)
Rotational constants (GHz): 0.866, 0.437, 0.311

**CCOCN(c1cnon1)[C@H]1C[C@](Br)(C(=O)O)c2ncnnc21, C12H13BrN6O4**

Harmonic vibrations (cm^-1): 16, 18, 26, 28, 49, 62, 74, 82, 98, 124, 137, 150, 174, 203, 220, 247, 264, 291, 294, 330, 342, 365, 387, 400, 436, 506, 512, 533, 542, 575, 609, 616, 654, 672, 706, 720, 736, 766, 814, 826, 834, 868, 876, 899, 905, 919, 941, 966, 978, 1004, 1027, 1041, 1048, 1056, 1083, 1099, 1133, 1152, 1167, 1169, 1179, 1190, 1206, 1225, 1251, 1258, 1282, 1305, 1312, 1327, 1344, 1362, 1368, 1398, 1405, 1425, 1437, 1442, 1459, 1475, 1494, 1502, 1510, 1525, 1534, 1582, 1615, 1632, 1824, 3002, 3030, 3051, 3053, 3077, 3096, 3109, 3134, 3139, 3172, 3219, 3286, 3729
Zero-point energy: 166.9 kcal/mol
Entropy at 298.15 K (vibrations below 60 cm^-1 counted as 60): 640.7 J/(mol K)
Rotational constants (GHz): 0.313, 0.150, 0.141